# Computed acidities (gas phase, 298.15 K, machine-learned potential, ±0.6 kcal/mol)

## CC(C)(CO)[N+](=O)[O-]

| ion formed | atom | deprotonation enthalpy (kcal/mol) |
| --- | --- | --- |
| CC(C)(C[O-])[N+](=O)[O-] | O | 359.7 |

## CC(=O)NCC(=O)OCc1cccs1

| ion formed | atom | deprotonation enthalpy (kcal/mol) |
| --- | --- | --- |
| CC(=O)[N-]CC(=O)OCc1cccs1 | N | 354.8 |
| CC(=O)N[CH-]C(=O)OCc1cccs1 | C | 356.0 |
| [CH2-]C(=O)NCC(=O)OCc1cccs1 | C | 368.3 |

## O=C(CCO)c1cccc(-c2ccccc2)c1

| ion formed | atom | deprotonation enthalpy (kcal/mol) |
| --- | --- | --- |
| O=C([CH-]CO)c1cccc(-c2ccccc2)c1 | C | 351.0 |
| O=C(CC[O-])c1cccc(-c2ccccc2)c1 | O | 360.1 |

## CS(=O)(=O)C(=S)CCC#N

| ion formed | atom | deprotonation enthalpy (kcal/mol) |
| --- | --- | --- |
| [CH2-]S(=O)(=O)C(=S)CCC#N | C | 348.5 |

## CS(=O)(=O)c1ccc2ccc(Br)cc2n1

| ion formed | atom | deprotonation enthalpy (kcal/mol) |
| --- | --- | --- |
| [CH2-]S(=O)(=O)c1ccc2ccc(Br)cc2n1 | C | 359.8 |

## O=C(Nc1ccns1)C1CC(CSc2ccccc2)OCC1Cl

| ion formed | atom | deprotonation enthalpy (kcal/mol) |
| --- | --- | --- |
| O=C([N-]c1ccns1)C1CC(CSc2ccccc2)OCC1Cl | N | 325.4 |